# Calculated electron affinities of radicals (gas phase, 298.15 K, from a machine-learned potential, ±0.02 eV)

radical: anion, electron affinity (eV)
N#C[CH]NC(=O)Cc1ccccc1: N#C[CH-]NC(=O)Cc1ccccc1, 1.533
CN([CH]C=O)C=CCO: CN(C=CCO)[CH-]C=O, 1.697
COC(=O)[C]1CCCC1O: COC(=O)[C-]1CCCC1O, 1.758
C=CCC(C=C)=N[O]: C=CCC(C=C)=N[O-], 1.983
CN(C=CC[O])CC=O: CN(C=CC[O-])CC=O, 2.126
COC(=O)C1CCCC1[O]: COC(=O)C1CCCC1[O-], 2.228
N#CCNC(=O)[CH]c1ccccc1: N#CCNC(=O)[CH-]c1ccccc1, 2.234
CC(=O)CS(=O)(=O)N[CH]C#N: CC(=O)CS(=O)(=O)N[CH-]C#N, 2.289
CC(=O)OC(O)C=CC(=O)[CH]O: CC(=O)OC(O)C=CC(=O)[CH-]O, 2.437
[CH2]C(=O)OC(O)C=CC(=O)CO: [CH2-]C(=O)OC(O)C=CC(=O)CO, 2.524
CC(=O)OC(O)C=CC(=O)C[O]: CC(=O)OC(O)C=CC(=O)C[O-], 2.593
[CH2]C(=O)CS(=O)(=O)NCC#N: [CH2-]C(=O)CS(=O)(=O)NCC#N, 3.115
[NH]c1nnns1: [NH-]c1nnns1, 3.139
CC(=O)[CH]S(=O)(=O)NCC#N: CC(=O)[CH-]S(=O)(=O)NCC#N, 3.428
N#CC[N]C(=O)Cc1ccccc1: N#CC[N-]C(=O)Cc1ccccc1, 3.543
CC(=O)CS(=O)(=O)[N]CC#N: CC(=O)CS(=O)(=O)[N-]CC#N, 3.979